Heats of reaction, calculated (isolated molecules, 298.15 K, from a machine-learned potential, ±3 kJ/mol)

reaction	type	reaction enthalpy (kJ/mol)	Gibbs energy of reaction (kJ/mol)
CC(=O)Oc1ccncc1C(C)(C)C + chlorine, ClCl -> CC(C)(C)c1cnccc1OC(=O)CCl + hydrogen chloride, Cl	chlorination of a saturated carbon	-94	-89
CC(=O)Oc1ccncc1C(C)(C)C + methane, C -> CC(=O)Oc1ccncc1C + isobutane, CC(C)C	exchange of groups with methane	5	-7
CC(=O)Oc1ccncc1C(C)(C)C + water, O -> acetic acid, CC(=O)O + CC(C)(C)c1cnccc1O	hydrolysis of the C(=O)-O bond	-14	-19
CC(=O)Oc1ccncc1C(C)(C)C + chlorine, ClCl -> CC(=O)Oc1ccnc(Cl)c1C(C)(C)C + hydrogen chloride, Cl	chlorination of the aromatic ring	-95	-91
CC(=O)Oc1ccncc1C(C)(C)C + methane, C -> ethane, CC + CC(=O)Oc1ccncc1C(C)C	exchange of groups with methane	9	2
CC(=O)Oc1ccncc1C(C)(C)C + nitric acid, O[N+](=O)[O-] -> CC(=O)Oc1ccnc([N+](=O)[O-])c1C(C)(C)C + water, O	nitration of the aromatic ring with nitric acid	-91	-84
CC(=O)Oc1ccncc1C(C)(C)C + chlorine, ClCl -> CC(=O)Oc1cc(Cl)ncc1C(C)(C)C + hydrogen chloride, Cl	chlorination of the aromatic ring	-128	-126
CC(=O)Oc1ccncc1C(C)(C)C + chlorine, ClCl -> CC(=O)Oc1ccncc1C(C)(C)CCl + hydrogen chloride, Cl	chlorination of a saturated carbon	-119	-116
CSc1c[nH]c(Cc2ccccc2)n1 + chlorine, ClCl -> ClCSc1c[nH]c(Cc2ccccc2)n1 + hydrogen chloride, Cl	chlorination of a saturated carbon	-118	-113
CSc1c[nH]c(Cc2ccccc2)n1 + methane, C -> CSc1c[nH]c(C)n1 + toluene, Cc1ccccc1	exchange of groups with methane	14	-2
CSc1c[nH]c(Cc2ccccc2)n1 + nitric acid, O[N+](=O)[O-] -> CSc1c[nH]c(Cc2cccc([N+](=O)[O-])c2)n1 + water, O	nitration of the aromatic ring with nitric acid	-125	-118
CSc1c[nH]c(Cc2ccccc2)n1 + nitric acid, O[N+](=O)[O-] -> CSc1c[nH]c(Cc2ccc([N+](=O)[O-])cc2)n1 + water, O	nitration of the aromatic ring with nitric acid	-125	-119
CSc1c[nH]c(Cc2ccccc2)n1 + chlorine, ClCl -> CSc1nc(Cc2ccccc2)[nH]c1Cl + hydrogen chloride, Cl	chlorination of the aromatic ring	-108	-106
CSc1c[nH]c(Cc2ccccc2)n1 + hydrogen peroxide, OO -> CS(=O)c1c[nH]c(Cc2ccccc2)n1 + water, O	oxidation of the sulfur atom with hydrogen peroxide	-213	-206
CSc1c[nH]c(Cc2ccccc2)n1 + chlorine, ClCl -> CSc1c[nH]c(C(Cl)c2ccccc2)n1 + hydrogen chloride, Cl	chlorination of a saturated carbon	-112	-109
CSc1c[nH]c(Cc2ccccc2)n1 + chlorine, ClCl -> CSc1c[nH]c(Cc2ccc(Cl)cc2)n1 + hydrogen chloride, Cl	chlorination of the aromatic ring	-121	-118
C=COCC(=C)C(N)=O + water, O -> C=COCC(=C)C(=O)O + ammonia, N	hydrolysis of the C(=O)-N bond	4	3
C=COCC(=C)C(N)=O + hydrogen, [H][H] -> C=C(COCC)C(N)=O	hydrogenation of the C=C bond	-118	-84
C=COCC(=C)C(N)=O + hydrogen bromide, Br -> C=COCC(CBr)C(N)=O	addition of hydrogen bromide to the C=C bond	-65	-20
C=COCC(=C)C(N)=O + bromine, BrBr -> C=COCC(Br)(CBr)C(N)=O	addition of bromine to the C=C bond	-105	-57
C=COCC(=C)C(N)=O + water, O -> C=COCC(C)(O)C(N)=O	addition of water to the C=C bond	-69	-20
C=COCC(=C)C(N)=O + 1,3-butadiene, C=CC=C -> C=C(COC1CC=CCC1)C(N)=O	Diels-Alder reaction with 1,3-butadiene	-163	-101
C=COCC(=C)C(N)=O + hydrogen, [H][H] -> C=COCC(C)C(N)=O	hydrogenation of the C=C bond	-126	-91
C=COCC(=C)C(N)=O + hydrogen chloride, Cl -> C=COCC(CCl)C(N)=O	addition of hydrogen chloride to the C=C bond	-59	-15
Cc1ccc(COC(=O)CC2CC2)cc1 + chlorine, ClCl -> O=C(CC1CC1)OCc1ccc(CCl)cc1 + hydrogen chloride, Cl	chlorination of a saturated carbon	-113	-109
Cc1ccc(COC(=O)CC2CC2)cc1 + water, O -> Cc1ccc(CO)cc1 + carboxymethylcyclopropane, O=C(O)CC1CC1	hydrolysis of the C(=O)-O bond	18	7
Cc1ccc(COC(=O)CC2CC2)cc1 + hydrogen, [H][H] -> CCCCC(=O)OCc1ccc(C)cc1	opening of the three-membered ring with hydrogen	-153	-122
Cc1ccc(COC(=O)CC2CC2)cc1 + hydrogen, [H][H] -> Cc1ccc(COC(=O)CC(C)C)cc1	opening of the three-membered ring with hydrogen	-161	-127
Cc1ccc(COC(=O)CC2CC2)cc1 + methane, C -> CC(=O)OCc1ccc(C)cc1 + methylcyclopropane, CC1CC1	exchange of groups with methane	10	-3
Cc1ccc(COC(=O)CC2CC2)cc1 + chlorine, ClCl -> Cc1ccc(C(Cl)OC(=O)CC2CC2)cc1 + hydrogen chloride, Cl	chlorination of a saturated carbon	-124	-123
Cc1ccc(COC(=O)CC2CC2)cc1 + chlorine, ClCl -> Cc1ccc(COC(=O)CC2CC2)c(Cl)c1 + hydrogen chloride, Cl	chlorination of the aromatic ring	-125	-121
Cc1ccc(COC(=O)CC2CC2)cc1 + chlorine, ClCl -> Cc1ccc(COC(=O)CC2CC2)cc1Cl + hydrogen chloride, Cl	chlorination of the aromatic ring	-126	-120
CC1CCN(C2CC2)CC1 + hydrogen, [H][H] -> CC1CCN(C(C)C)CC1	opening of the three-membered ring with hydrogen	-146	-113
CC1CCN(C2CC2)CC1 + chlorine, ClCl -> CC1CCN(C2(Cl)CC2)CC1 + hydrogen chloride, Cl	chlorination of a saturated carbon	-141	-138
CC1CCN(C2CC2)CC1 + hydrogen, [H][H] -> CCCN1CCC(C)CC1	opening of the three-membered ring with hydrogen	-143	-111
CC1CCN(C2CC2)CC1 + chlorine, ClCl -> CC1CCN(C2CC2Cl)CC1 + hydrogen chloride, Cl	chlorination of a saturated carbon	-119	-118
O=[N+]([O-])C1CCOCC1 + chlorine, ClCl -> O=[N+]([O-])C1CCOCC1Cl + hydrogen chloride, Cl	chlorination of a saturated carbon	-129	-127
O=[N+]([O-])C1CCOCC1 + chlorine, ClCl -> O=[N+]([O-])C1CCOC(Cl)C1 + hydrogen chloride, Cl	chlorination of a saturated carbon	-145	-143
O=[N+]([O-])C1CCOCC1 + 3 hydrogen, [H][H] -> NC1CCOCC1 + 2 water, O	reduction of the nitro group with hydrogen	-439	-426